# Bond dissociation enthalpies, computed (isolated molecules, 298.15 K, ±0.5 kcal/mol)

## CSCSCS(C)(=O)=O

bond	radicals formed	bond dissociation enthalpy (kcal/mol)
C-H	[CH2]S(=O)(=O)CSCSC + [H]	104.7
C-H	CSCS[CH]S(C)(=O)=O + [H]	95.9
C-H	[CH2]SCSCS(C)(=O)=O + [H]	94.8
C-H	CS[CH]SCS(C)(=O)=O + [H]	91.4
C-S	CSC[S] + [CH2]S(C)(=O)=O	78.1
C-S	[CH3] + CS(=O)(=O)CSC[S]	75.3
C-S	CSCSC[S](=O)=O + [CH3]	72.2
C-S	[CH2]SC + CS(=O)(=O)C[S]	70.6
C-S	C[S] + [CH2]SCS(C)(=O)=O	69.2
C-S	[CH2]SCSC + C[S](=O)=O	66.0

## O=CCCC(=O)F

bond	radicals formed	bond dissociation enthalpy (kcal/mol)
C-F	O=[C]CCC=O + [F]	122.0
C-C	[CH2]CC=O + O=[C]F	96.9
C-H	O=CC[CH]C(=O)F + [H]	95.2
C-H	O=C[CH]CC(=O)F + [H]	92.6
C-H	O=[C]CCC(=O)F + [H]	90.6
C-C	[CH]=O + [CH2]CC(=O)F	84.2
C-C	[CH2]C=O + [CH2]C(=O)F	79.8

## CC(=O)OC=NO

bond	radicals formed	bond dissociation enthalpy (kcal/mol)
C-H	CC(=O)O[C]=NO + [H]	111.0
C-H	[CH2]C(=O)OC=NO + [H]	98.3
C-C	[CH3] + O=[C]OC=NO	96.8
C-O	CC([O])=O + [CH]=NO	95.3
O-H	CC(=O)OC=N[O] + [H]	87.4
C-O	C[C]=O + [O]C=NO	68.8
N-O	CC(=O)OC=[N] + [OH]	64.1

## CC1CCCC1C(F)F

bond	radicals formed	bond dissociation enthalpy (kcal/mol)
C-F	CC1CCCC1[CH]F + [F]	121.6
C-H	[CH2]C1CCCC1C(F)F + [H]	102.0
C-H	CC1CCCC1[C](F)F + [H]	101.4
C-H	CC1CCC[C]1C(F)F + [H]	98.2
C-H	CC1[CH]CCC1C(F)F + [H]	97.1
C-H	CC1C[CH]CC1C(F)F + [H]	96.9
C-H	CC1CC[CH]C1C(F)F + [H]	96.9
C-H	C[C]1CCCC1C(F)F + [H]	95.3
C-C	CC1[CH]CCC1 + F[CH]F	93.4
C-C	[CH3] + FC(F)C1[CH]CCC1	86.8

## CN=C(C)CCCl

bond	radicals formed	bond dissociation enthalpy (kcal/mol)
C-H	CN=C(C)C[CH]Cl + [H]	98.3
C-H	[CH2]C(CCCl)=NC + [H]	92.0
C-H	CN=C(C)[CH]CCl + [H]	89.9
C-H	[CH2]N=C(C)CCCl + [H]	88.0
C-C	CN=[C]CCCl + [CH3]	87.7
C-C	C[C]=NC + [CH2]CCl	86.8
C-Cl	[CH2]CC(C)=NC + [Cl]	85.6
C-C	[CH2]C(C)=NC + [CH2]Cl	78.7
C-N	[CH3] + CC(=[N])CCCl	73.1

## C#Cc1nc(CN)cs1

bond	radicals formed	bond dissociation enthalpy (kcal/mol)
C-C	[C]#C + NCc1cs[c]n1	136.6
C-H	[C]#Cc1nc(CN)cs1 + [H]	130.6
C-H	C#Cc1nc(CN)[c]s1 + [H]	118.2
N-H	C#Cc1nc(C[NH])cs1 + [H]	100.7
C-C	C#Cc1n[c]cs1 + [CH2]N	99.4
C-H	C#Cc1nc([CH]N)cs1 + [H]	80.2
C-N	C#Cc1nc([CH2])cs1 + [NH2]	74.9

## CC(C#N)CCC(=O)O

bond	radicals formed	bond dissociation enthalpy (kcal/mol)
C-C	C[CH]CCC(=O)O + [C]#N	120.5
O-H	CC(C#N)CCC([O])=O + [H]	110.9
C-O	CC(C#N)CC[C]=O + [OH]	110.2
C-H	[CH2]C(C#N)CCC(=O)O + [H]	103.2
C-H	CC(C#N)[CH]CC(=O)O + [H]	101.4
C-H	CC(C#N)C[CH]C(=O)O + [H]	95.3
C-C	[CH2]CC(C)C#N + O=[C]O	94.0
C-H	C[C](C#N)CCC(=O)O + [H]	90.4
C-C	[CH2]C(C)C#N + [CH2]C(=O)O	88.6
C-C	[CH3] + N#C[CH]CCC(=O)O	83.2
C-C	C[CH]C#N + [CH2]CC(=O)O	82.4

## CN=C(C)[Si](C)(C)C

bond	radicals formed	bond dissociation enthalpy (kcal/mol)
C-H	[CH2][Si](C)(C)C(C)=NC + [H]	101.0
C-Si	CN=C(C)[Si](C)C + [CH3]	90.8
C-H	[CH2]C(=NC)[Si](C)(C)C + [H]	90.0
C-H	[CH2]N=C(C)[Si](C)(C)C + [H]	86.1
C-Si	C[C]=NC + C[Si](C)C	82.2
C-C	CN=[C][Si](C)(C)C + [CH3]	78.6
C-N	[CH3] + CC(=[N])[Si](C)(C)C	65.6